**Computed bond lengths and angles of C[C@H]1CCC=C[C@H]1[S@](C)=O (isolated molecules, atoms numbered as in the SMILES, hydrogens last)**

| bond | length (Å) |
| --- | --- |
| C1-C2 | 1.523 |
| C2-C3 | 1.527 |
| C3-C4 | 1.524 |
| C4-C5 | 1.498 |
| C5=C6 | 1.337 |
| C6-C7 | 1.498 |
| C7-S8 | 1.841 |
| S8-C9 | 1.798 |
| S8=O10 | 1.484 |
| C7-C2 | 1.535 |

| angle | value (degrees) |
| --- | --- |
| C1-C2-C3 | 111.5 |
| C1-C2-C7 | 114.5 |
| C3-C2-C7 | 109.6 |
| C2-C3-C4 | 111.6 |
| C3-C4-C5 | 112.1 |
| C4-C5-C6 | 123.8 |
| C5-C6-C7 | 123.1 |
| C6-C7-S8 | 111.1 |
| C6-C7-C2 | 111.1 |
| S8-C7-C2 | 110.5 |
| C7-S8-C9 | 97.9 |
| C7-S8-O10 | 106.9 |
| C9-S8-O10 | 105.1 |